**Enthalpies of isomers, calculated (isolated molecules, 298.15 K, ±1.1 kJ/mol)**

C13H16O3S

{"isomer": "CS(=O)(=O)C/C=C/C(=O)CCc1ccccc1", "enthalpy_above_the_lowest_of_these_kj_per_mol": 0}
{"isomer": "CS(=O)(=O)C/C=C\\C(=O)CCc1ccccc1", "enthalpy_above_the_lowest_of_these_kj_per_mol": 4}

C7H10O

{"isomer": "C=C/C=C/C(=O)CC", "enthalpy_above_the_lowest_of_these_kj_per_mol": 0}
{"isomer": "C=C/C=C\\C(=O)CC", "enthalpy_above_the_lowest_of_these_kj_per_mol": 7}

C9H12O5

{"isomer": "COC(=O)[C@H]1C[C@H](C(=O)O)CCC1=O", "enthalpy_above_the_lowest_of_these_kj_per_mol": 0}
{"isomer": "COC(=O)[C@H]1C[C@@H](C(=O)O)CCC1=O", "enthalpy_above_the_lowest_of_these_kj_per_mol": 2}

C17H20N4OS

{"isomer": "CN1CC[C@]2(Oc3ncnnc3Cc3ccccc3)SCC[C@H]12", "enthalpy_above_the_lowest_of_these_kj_per_mol": 0}
{"isomer": "CN1CC[C@]2(Oc3ncnnc3Cc3ccccc3)SCC[C@@H]12", "enthalpy_above_the_lowest_of_these_kj_per_mol": 40}